Acidities, computed (isolated molecules, 298.15 K, ±2 kJ/mol)

**CC(=O)OC1CCCC(C(N)=O)N1**

| ion formed | atom | deprotonation enthalpy (kJ/mol) |
| --- | --- | --- |
| CC(=O)OC1CCCC(C([NH-])=O)N1 | N | 1474.7 |
| [CH2-]C(=O)OC1CCCC(C(N)=O)N1 | C | 1534.1 |
| CC(=O)OC1CCC[C-](C(N)=O)N1 | C | 1564.8 |

**Oc1cncnc1CC(C=Cc1ncsn1)Cc1cnns1**

| ion formed | atom | deprotonation enthalpy (kJ/mol) |
| --- | --- | --- |
| [O-]c1cncnc1CC(C=Cc1ncsn1)Cc1cnns1 | O | 1379.8 |

**C=C(COC)COC=CN**

| ion formed | atom | deprotonation enthalpy (kJ/mol) |
| --- | --- | --- |
| C=C(COC)COC=C[NH-] | N | 1556.3 |

**C=CCNC(=O)CCc1ccccc1**

| ion formed | atom | deprotonation enthalpy (kJ/mol) |
| --- | --- | --- |
| C=CC[N-]C(=O)CCc1ccccc1 | N | 1487.8 |
| C=CCNC(=O)[CH-]Cc1ccccc1 | C | 1547.8 |

**CCc1cocc1CO**

| ion formed | atom | deprotonation enthalpy (kJ/mol) |
| --- | --- | --- |
| CCc1cocc1C[O-] | O | 1547.9 |

**CC(=O)Nc1ccccc1C=O**

| ion formed | atom | deprotonation enthalpy (kJ/mol) |
| --- | --- | --- |
| CC(=O)[N-]c1ccccc1C=O | N | 1443.8 |
| [CH2-]C(=O)Nc1ccccc1C=O | C | 1516.2 |

**CC1CC(C(F)(F)F)C(=O)O1**

| ion formed | atom | deprotonation enthalpy (kJ/mol) |
| --- | --- | --- |
| CC1C[C-](C(F)(F)F)C(=O)O1 | C | 1463.0 |

**O=C(CC1CO1)N=Cc1ccc(Cl)cc1**

| ion formed | atom | deprotonation enthalpy (kJ/mol) |
| --- | --- | --- |
| O=C([CH-]C1CO1)N=Cc1ccc(Cl)cc1 | C | 1449.5 |

**O=Cc1ccnc(C(=O)O)n1**

| ion formed | atom | deprotonation enthalpy (kJ/mol) |
| --- | --- | --- |
| O=Cc1ccnc(C(=O)[O-])n1 | O | 1412.8 |